**Geometry (calculated, isolated molecules, Å, at the energy minimum)**

CP(C)[C@H](C=O)CC#N, C6H10NOP:

19
C6H10NOP
C -0.76 0.89 1.69
P 0.18 1.45 0.22
C 1.89 1.06 0.75
C -0.14 0.02 -0.95
C -1.48 0.29 -1.57
O -2.48 -0.33 -1.30
C -0.08 -1.39 -0.34
C -0.00 -2.41 -1.39
N 0.08 -3.19 -2.24
H -1.82 0.80 1.43
H -0.41 -0.07 2.08
H -0.67 1.64 2.47
H 2.18 1.79 1.51
H 2.57 1.17 -0.09
H 2.00 0.06 1.18
H 0.62 0.14 -1.73
H -1.51 1.15 -2.27
H -0.97 -1.57 0.25
H 0.79 -1.50 0.30

Rotational constants (GHz): 1.986, 0.939, 0.760

CP(C)[C@H](C=O)CO, C5H11O2P:

19
C5H11O2P
C -1.09 2.09 -0.07
P -0.96 0.42 0.72
C -1.68 -0.59 -0.63
C 0.89 0.11 0.55
C 1.31 0.11 -0.88
O 1.59 -0.89 -1.50
C 1.29 -1.17 1.28
O 0.64 -2.31 0.76
H -0.76 2.11 -1.11
H -2.13 2.39 -0.03
H -0.51 2.81 0.51
H -2.73 -0.30 -0.73
H -1.19 -0.47 -1.59
H -1.64 -1.64 -0.34
H 1.34 0.98 1.05
H 1.33 1.09 -1.38
H 2.38 -1.28 1.22
H 1.02 -1.09 2.33
H 0.92 -2.38 -0.15

Rotational constants (GHz): 2.305, 1.320, 1.182

CP(C)[C@H](C=O)COc1ccccc1, C11H15O2P:

29
C11H15O2P
C 0.79 -0.86 2.55
P 0.74 -2.12 1.21
C 2.18 -3.13 1.72
C 1.52 -1.22 -0.24
C 2.59 -0.28 0.21
O 3.74 -0.61 0.39
C 0.46 -0.53 -1.08
O -0.21 0.40 -0.24
C -1.21 1.14 -0.79
C -1.80 2.08 0.06
C -2.83 2.88 -0.41
C -3.28 2.76 -1.73
C -2.68 1.83 -2.56
C -1.64 1.01 -2.11
H 1.80 -0.51 2.76
H 0.40 -1.33 3.45
H 0.15 -0.02 2.29
H 1.94 -3.61 2.67
H 2.35 -3.92 0.98
H 3.08 -2.54 1.83
H 1.98 -2.01 -0.83
H 2.27 0.75 0.41
H 0.90 -0.01 -1.93
H -0.25 -1.28 -1.46
H -1.44 2.15 1.07
H -3.29 3.60 0.25
H -4.08 3.38 -2.09
H -3.01 1.72 -3.59
H -1.20 0.29 -2.78

Rotational constants (GHz): 1.396, 0.284, 0.273

CP(C)[C@H](C=O)Cc1ccc(C#N)cc1, C12H14NOP:

29
C12H14NOP
C -1.36 3.68 0.81
P 0.24 2.91 0.33
C 1.03 2.81 1.98
C -0.27 1.12 0.07
C -1.17 0.67 1.17
O -0.79 0.08 2.17
C 0.99 0.25 -0.06
C 0.68 -1.11 -0.63
C 0.44 -2.20 0.22
C 0.12 -3.44 -0.31
C 0.03 -3.61 -1.69
C -0.31 -4.90 -2.23
N -0.58 -5.93 -2.68
C 0.26 -2.53 -2.54
C 0.59 -1.30 -2.01
H -1.18 4.75 0.96
H -1.78 3.27 1.73
H -2.08 3.58 0.01
H 2.01 2.34 1.89
H 0.44 2.25 2.70
H 1.18 3.83 2.34
H -0.83 1.12 -0.87
H -2.23 0.94 1.07
H 1.70 0.76 -0.72
H 1.45 0.15 0.92
H 0.50 -2.06 1.29
H -0.07 -4.28 0.35
H 0.20 -2.67 -3.61
H 0.78 -0.46 -2.67

Rotational constants (GHz): 1.552, 0.223, 0.214

CP(C)CC(C=O)C=O, C6H11O2P:

20
C6H11O2P
C 1.13 -0.75 1.62
P 0.41 -1.49 0.10
C -0.96 -2.44 0.87
C -0.58 -0.06 -0.52
C 0.27 1.02 -1.16
C 0.86 2.00 -0.17
O 1.78 2.73 -0.43
C -0.51 1.86 -2.18
O -1.65 1.65 -2.49
H 1.59 -1.55 2.21
H 0.38 -0.25 2.24
H 1.92 -0.05 1.37
H -1.61 -2.84 0.09
H -1.56 -1.82 1.54
H -0.55 -3.27 1.44
H -1.20 0.36 0.27
H -1.27 -0.45 -1.27
H 1.11 0.61 -1.72
H 0.36 2.05 0.81
H 0.07 2.69 -2.62

Rotational constants (GHz): 1.913, 0.863, 0.637

CP(C)C[C@H](C=O)CN, C6H14NOP:

23
C6H14NOP
C 0.86 -0.25 2.39
P 1.53 -0.41 0.68
C 2.14 -2.14 0.78
C -0.05 -0.74 -0.22
C -0.90 0.52 -0.44
C -2.28 0.08 -0.85
O -2.80 0.33 -1.91
C -0.29 1.47 -1.46
N -1.06 2.71 -1.52
H 0.31 0.68 2.49
H 0.21 -1.08 2.65
H 1.69 -0.21 3.09
H 1.38 -2.82 1.15
H 3.00 -2.18 1.44
H 2.46 -2.46 -0.21
H -0.62 -1.49 0.34
H 0.20 -1.18 -1.19
H -1.02 1.05 0.51
H -2.81 -0.54 -0.10
H -0.22 0.95 -2.42
H 0.73 1.72 -1.14
H -1.92 2.55 -2.03
H -0.55 3.42 -2.02

Rotational constants (GHz): 2.384, 0.674, 0.621